Deprotonation enthalpies, calculated (gas phase, 298.15 K, ±0.5 kcal/mol)

[SiH3]NC(=S)NS:

{"ion_formed": "[SiH3]NC(=S)N[S-]", "atom": "S", "deprotonation_enthalpy_kcal_per_mol": 323.1}
{"ion_formed": "[SiH3]NC(=S)[N-]S", "atom": "N", "deprotonation_enthalpy_kcal_per_mol": 331.6}
{"ion_formed": "[SiH3][N-]C(=S)NS", "atom": "N", "deprotonation_enthalpy_kcal_per_mol": 338.9}

C#CCNCC(=O)O:

{"ion_formed": "C#CCNCC(=O)[O-]", "atom": "O", "deprotonation_enthalpy_kcal_per_mol": 338.3}
{"ion_formed": "[C-]#CCNCC(=O)O", "atom": "C", "deprotonation_enthalpy_kcal_per_mol": 361.9}
{"ion_formed": "C#CCN[CH-]C(=O)O", "atom": "C", "deprotonation_enthalpy_kcal_per_mol": 363.3}

C=C(C)NCC(=O)O:

{"ion_formed": "C=C(C)NCC(=O)[O-]", "atom": "O", "deprotonation_enthalpy_kcal_per_mol": 336.0}
{"ion_formed": "C=C(C)N[CH-]C(=O)O", "atom": "C", "deprotonation_enthalpy_kcal_per_mol": 363.6}

C=CCNCC(=O)O:

{"ion_formed": "C=CCNCC(=O)[O-]", "atom": "O", "deprotonation_enthalpy_kcal_per_mol": 339.5}
{"ion_formed": "C=CCN[CH-]C(=O)O", "atom": "C", "deprotonation_enthalpy_kcal_per_mol": 365.9}

CC(=O)CNCC(=O)O:

{"ion_formed": "CC(=O)CNCC(=O)[O-]", "atom": "O", "deprotonation_enthalpy_kcal_per_mol": 336.1}
{"ion_formed": "[CH2-]C(=O)CNCC(=O)O", "atom": "C", "deprotonation_enthalpy_kcal_per_mol": 345.8}
{"ion_formed": "CC(=O)CN[CH-]C(=O)O", "atom": "C", "deprotonation_enthalpy_kcal_per_mol": 362.9}

CC(=O)NNCC(=O)O:

{"ion_formed": "CC(=O)NNCC(=O)[O-]", "atom": "O", "deprotonation_enthalpy_kcal_per_mol": 331.2}
{"ion_formed": "CC(=O)[N-]NCC(=O)O", "atom": "N", "deprotonation_enthalpy_kcal_per_mol": 335.3}
{"ion_formed": "CC(=O)NN[CH-]C(=O)O", "atom": "C", "deprotonation_enthalpy_kcal_per_mol": 354.9}

CC(=O)ONCC(=O)O:

{"ion_formed": "CC(=O)ONCC(=O)[O-]", "atom": "O", "deprotonation_enthalpy_kcal_per_mol": 333.7}
{"ion_formed": "[CH2-]C(=O)ONCC(=O)O", "atom": "C", "deprotonation_enthalpy_kcal_per_mol": 348.9}

CC(C)NCC(=O)O:

{"ion_formed": "CC(C)NCC(=O)[O-]", "atom": "O", "deprotonation_enthalpy_kcal_per_mol": 340.8}
{"ion_formed": "CC(C)N[CH-]C(=O)O", "atom": "C", "deprotonation_enthalpy_kcal_per_mol": 366.3}